Conformers of NC[C@@H]1N[C@H]2C[C@@H](C(N)=O)CC[C@]2(Sc2nc(O)n[nH]2)O1, calculated (isolated molecules, atoms numbered as in the SMILES, hydrogens last, machine-learned potential, ±0.004 eV)

| conformer | shape | energy above the lowest (eV) |
| --- | --- | --- |
| 1 | H22-N1-C2-C3 64°; N1-C2-C3-N4 174°; C6-C7-C8-N9 -147°; C7-C8-N9-H32 -173°; C12-C13-S14-C15 -68°; N4 on C5 equatorial; C8 on C7 equatorial; S14 on C13 axial; O21 on C13 equatorial; hydrogen bond N20-H···O21 2.08 Å | 0.000 |
| 2 | H22-N1-C2-C3 -166°; N1-C2-C3-N4 62°; C6-C7-C8-N9 -145°; C7-C8-N9-H32 0°; C12-C13-S14-C15 -68°; N4 on C5 equatorial; C8 on C7 equatorial; S14 on C13 axial; O21 on C13 equatorial; hydrogen bond N20-H···O21 2.06 Å | 0.026 |
| 3 | H22-N1-C2-C3 -165°; N1-C2-C3-N4 64°; C6-C7-C8-N9 55°; C7-C8-N9-H32 -178°; C12-C13-S14-C15 -157°; N4 on C5 equatorial; C8 on C7 equatorial; S14 on C13 axial; O21 on C13 equatorial | 0.048 |
| 4 | H22-N1-C2-C3 81°; N1-C2-C3-N4 -178°; C6-C7-C8-N9 -151°; C7-C8-N9-H32 -172°; C12-C13-S14-C15 -70°; N4 on C5 equatorial; C8 on C7 equatorial; S14 on C13 axial; O21 on C13 equatorial; hydrogen bond N20-H···O21 2.05 Å | 0.067 |
| 5 | H22-N1-C2-C3 64°; N1-C2-C3-N4 174°; C6-C7-C8-N9 68°; C7-C8-N9-H32 13°; C12-C13-S14-C15 -73°; N4 on C5 equatorial; C8 on C7 equatorial; S14 on C13 axial; O21 on C13 equatorial | 0.096 |